**Reaction thermochemistry, computed (isolated molecules, 298.15 K, from a machine-learned potential, ±3 kJ/mol)**

reaction	type	heat of reaction (kJ/mol)	ΔG (kJ/mol)
N#CN1CC(CCBr)CC1=O = C=CC1CC(=O)N(C#N)C1 + Br	reverse of the addition of hydrogen bromide to the C=C bond	70.1	23.5